Computed electron affinities of radicals (isolated molecules, 298.15 K, machine-learned potential, ±0.019 eV)

radical	anion	electron affinity (eV)
N#C[C]1OC1CF	N#C[C-]1OC1CF	2.248
N#C[C]1OC1[SiH3]	N#C[C-]1OC1[SiH3]	2.034
[NH]C(=O)C1OC1C1CC1	[NH-]C(=O)C1OC1C1CC1	3.017
NC(=O)[C]1OC1C1CC1	NC(=O)[C-]1OC1C1CC1	1.525
[NH]C(=O)C1OC1CCl	[NH-]C(=O)C1OC1CCl	3.363
NC(=O)[C]1OC1CCl	NC(=O)[C-]1OC1CCl	1.864
[NH]C(=O)C1OC1F	[NH-]C(=O)C1OC1F	3.423
NC(=O)[C]1OC1F	NC(=O)[C-]1OC1F	2.017
[NH]C(=O)C1OC1O	[NH-]C(=O)C1OC1O	3.761
NC(=O)[C]1OC1O	NC(=O)[C-]1OC1O	1.702